# Conformers, calculated (isolated molecules, atoms numbered as in the SMILES, hydrogens last, ±0.4 kJ/mol)

## CN(C)[C@H]1CC[C@@H](C(F)(F)F)N1C(=O)N[C@H]1CCSC1

{"conformer": "1", "shape": "C1-N2-C4-C5 -59°; C6-C7-C8-F9 170°; C7-N12-C13-O14 10°; N12-C13-N15-C16 -171°; C13-N15-C16-C17 77°; hydrogen bond N15-H···N2 2.05 Å", "energy_above_the_lowest_kj_per_mol": 0.0}
{"conformer": "2", "shape": "C1-N2-C4-C5 69°; C6-C7-C8-F9 50°; C7-N12-C13-O14 10°; N12-C13-N15-C16 -172°; C13-N15-C16-C17 165°; hydrogen bond N15-H···N2 2.04 Å", "energy_above_the_lowest_kj_per_mol": 1.6}
{"conformer": "3", "shape": "C1-N2-C4-C5 -58°; C6-C7-C8-F9 170°; C7-N12-C13-O14 8°; N12-C13-N15-C16 -174°; C13-N15-C16-C17 -63°; hydrogen bond N15-H···N2 2.02 Å", "energy_above_the_lowest_kj_per_mol": 5.8}
{"conformer": "4", "shape": "C1-N2-C4-C5 74°; C6-C7-C8-F9 57°; C7-N12-C13-O14 1°; N12-C13-N15-C16 -170°; C13-N15-C16-C17 74°; hydrogen bond N15-H···N2 2.24 Å", "energy_above_the_lowest_kj_per_mol": 7.7}

## CN(C)[C@H]1CC[C@@H](C(F)(F)F)N1C(=O)N[C@@H]1CCSC1

{"conformer": "1", "shape": "C1-N2-C4-C5 -60°; C6-C7-C8-F9 -69°; C7-N12-C13-O14 10°; N12-C13-N15-C16 -170°; C13-N15-C16-C17 -165°; hydrogen bond N15-H···N2 2.04 Å", "energy_above_the_lowest_kj_per_mol": 0.0}
{"conformer": "2", "shape": "C1-N2-C4-C5 68°; C6-C7-C8-F9 49°; C7-N12-C13-O14 10°; N12-C13-N15-C16 -171°; C13-N15-C16-C17 -78°; hydrogen bond N15-H···N2 2.04 Å", "energy_above_the_lowest_kj_per_mol": 1.2}
{"conformer": "3", "shape": "C1-N2-C4-C5 73°; C6-C7-C8-F9 -61°; C7-N12-C13-O14 0°; N12-C13-N15-C16 -172°; C13-N15-C16-C17 -162°; hydrogen bond N15-H···N2 2.24 Å", "energy_above_the_lowest_kj_per_mol": 14.7}
{"conformer": "4", "shape": "C1-N2-C4-C5 159°; C6-C7-C8-F9 52°; C7-N12-C13-O14 -143°; N12-C13-N15-C16 174°; C13-N15-C16-C17 -74°", "energy_above_the_lowest_kj_per_mol": 17.8}
{"conformer": "5", "shape": "C1-N2-C4-C5 155°; C6-C7-C8-F9 174°; C7-N12-C13-O14 -146°; N12-C13-N15-C16 172°; C13-N15-C16-C17 -165°", "energy_above_the_lowest_kj_per_mol": 19.5}

## CN(C)[C@H]1CC[C@@H]([C@H](O)c2ccccn2)C1

{"conformer": "1", "shape": "C1-N2-C4-C5 61°; C6-C7-C8-O9 62°; C7-C8-O9-H30 -115°; C7-C8-C10-C11 -67°; hydrogen bond O9-H···N15 1.95 Å", "energy_above_the_lowest_kj_per_mol": 0.0}
{"conformer": "2", "shape": "C1-N2-C4-C5 60°; C6-C7-C8-O9 -57°; C7-C8-O9-H30 -91°; C7-C8-C10-C11 -90°; hydrogen bond O9-H···N15 2.09 Å", "energy_above_the_lowest_kj_per_mol": 2.2}
{"conformer": "3", "shape": "C1-N2-C4-C5 64°; C6-C7-C8-O9 -174°; C7-C8-O9-H30 -98°; C7-C8-C10-C11 -87°; hydrogen bond O9-H···N15 2.05 Å", "energy_above_the_lowest_kj_per_mol": 5.6}
{"conformer": "4", "shape": "C1-N2-C4-C5 165°; C6-C7-C8-O9 62°; C7-C8-O9-H30 -117°; C7-C8-C10-C11 -65°; hydrogen bond O9-H···N15 1.95 Å", "energy_above_the_lowest_kj_per_mol": 6.7}
{"conformer": "5", "shape": "C1-N2-C4-C5 61°; C6-C7-C8-O9 -63°; C7-C8-O9-H30 175°; C7-C8-C10-C11 78°", "energy_above_the_lowest_kj_per_mol": 9.7}

## CN(C)[C@@H]1CC[C@@](C)(N(C)C)CC1

{"conformer": "1", "shape": "C1-N2-C4-C5 -58°; C6-C7-N9-C10 -61°; N2 on C4 equatorial; C8 on C7 axial; N9 on C7 equatorial", "energy_above_the_lowest_kj_per_mol": 0.0}
{"conformer": "2", "shape": "C1-N2-C4-C5 -59°; C6-C7-N9-C10 61°; N2 on C4 equatorial; C8 on C7 axial; N9 on C7 equatorial", "energy_above_the_lowest_kj_per_mol": 4.8}
{"conformer": "3", "shape": "C1-N2-C4-C5 -162°; C6-C7-N9-C10 174°; N2 on C4 equatorial; C8 on C7 axial; N9 on C7 equatorial", "energy_above_the_lowest_kj_per_mol": 5.7}
{"conformer": "4", "shape": "C1-N2-C4-C5 170°; C6-C7-N9-C10 166°", "energy_above_the_lowest_kj_per_mol": 14.9}
{"conformer": "5", "shape": "C1-N2-C4-C5 66°; C6-C7-N9-C10 -173°", "energy_above_the_lowest_kj_per_mol": 18.0}